**Bonds broken and formed, computed (isolated molecules, 298.15 K, bond dissociation enthalpies in kJ/mol, machine-learned potential, ±2 kJ/mol)**

O=CCCc1ccc(C(F)(F)F)cc1 + methane, C -> acetaldehyde, CC=O + CCc1ccc(C(F)(F)F)cc1; broken C-C in O=CCCc1ccc(C(F)(F)F)cc1 352.0, C-H in methane, C 438.0; formed C-C in acetaldehyde, CC=O 353.0, C-H in CCc1ccc(C(F)(F)F)cc1 426.3; ΔH 790.0 - 779.3 = 10.7 kJ/mol

CC(=O)c1ccc(C2CC2)nn1 + hydrogen bromide, Br -> CC(=O)Br + c1cnnc(C2CC2)c1; broken C-C in CC(=O)c1ccc(C2CC2)nn1 402.0, Br-H in hydrogen bromide, Br 364.7; formed C-Br in CC(=O)Br 290.0, C-H in c1cnnc(C2CC2)c1 456.8; ΔH 766.7 - 746.8 = 19.9 kJ/mol